Heats of reaction, computed (isolated molecules, 298.15 K, ±2 kJ/mol):

reaction: type; heat of reaction (kJ/mol)
C=C(C)C1COC(=O)C1 + Br = CC(CBr)C1COC(=O)C1: addition of hydrogen bromide to the C=C bond; -64.8
C=C(C)C1COC(=O)C1 + Cl = CC(C)(Cl)C1COC(=O)C1: addition of hydrogen chloride to the C=C bond; -73.8
C=C(C)C1COC(=O)C1 + Br = CC(C)(Br)C1COC(=O)C1: addition of hydrogen bromide to the C=C bond; -80.0
C=C(C)C1COC(=O)C1 + ClCl = C=C(C)C1(Cl)COC(=O)C1 + Cl: chlorination of a saturated carbon; -123.3
COC(C)(O)CCl + O = COC(C)(O)CO + Cl: exchange of chlorine for hydroxyl; 11.9
COC(C)(O)CCl = COC(C)=CCl + O: loss of water; 69.2
COC(C)(O)CCl + ClCl = CC(O)(CCl)OCCl + Cl: chlorination of a saturated carbon; -132.0
COC(C)(O)CCl + ClCl = COC(O)(CCl)CCl + Cl: chlorination of a saturated carbon; -110.5